## Geometry and vibrations of O=CCC(=O)/N=C/[C@@H]1CO1, C6H7NO3, calculated (isolated molecules, Å, at the energy minimum)

17
C6H7NO3
C -0.992 -1.181 -0.719
H -1.122 -0.378 -2.715
C 0.588 -0.107 0.549
H 2.654 0.319 0.005
C 2.459 0.282 2.208
H 3.524 0.182 2.362
C 1.956 0.358 0.831
H -2.601 -1.150 -2.125
O 2.037 1.523 1.657
H -2.844 1.382 -2.186
N 0.311 -0.678 -0.551
O -2.144 1.283 -0.306
C -1.758 -0.520 -1.840
H -0.159 0.069 1.325
H 1.817 -0.117 2.983
C -2.289 0.826 -1.412
O -1.436 -2.091 -0.065

Frequencies (harmonic, cm-1): 31, 55, 112, 114, 125, 148, 190, 318, 360, 418, 479, 550, 642, 733, 796, 863, 868, 904, 924, 959, 1001, 1029, 1098, 1161, 1165, 1175, 1214, 1262, 1265, 1330, 1339, 1416, 1439, 1449, 1528, 1720, 1770, 1785, 2956, 3059, 3090, 3114, 3116, 3175, 3216
Zero-point energy: 79.3 kcal/mol
Entropy at 298.15 K (vibrations below 60 cm^-1 counted as 60): 421.9 J/(mol K)
Rotational constants (GHz): 2.517, 0.737, 0.632